Computed bond dissociation enthalpies (isolated molecules, 298.15 K, some bonds left out, from a machine-learned potential, ±2 kJ/mol)

COC(=O)c1cc(S)[nH]n1

{"bond": "C-O", "radicals_formed": "[CH3] + [O]C(=O)c1cc(S)[nH]n1", "bond_dissociation_enthalpy_kj_per_mol": 367}
{"bond": "C-O", "radicals_formed": "C[O] + O=[C]c1cc(S)[nH]n1", "bond_dissociation_enthalpy_kj_per_mol": 415}
{"bond": "C-C", "radicals_formed": "CO[C]=O + Sc1c[c]n[nH]1", "bond_dissociation_enthalpy_kj_per_mol": 458}
{"bond": "C-S", "radicals_formed": "COC(=O)c1c[c][nH]n1 + [SH]", "bond_dissociation_enthalpy_kj_per_mol": 392}
{"bond": "C-H", "radicals_formed": "[CH2]OC(=O)c1cc(S)[nH]n1 + [H]", "bond_dissociation_enthalpy_kj_per_mol": 415}
{"bond": "C-H", "radicals_formed": "COC(=O)c1[c]c(S)[nH]n1 + [H]", "bond_dissociation_enthalpy_kj_per_mol": 510}
{"bond": "S-H", "radicals_formed": "COC(=O)c1cc([S])[nH]n1 + [H]", "bond_dissociation_enthalpy_kj_per_mol": 319}
{"bond": "N-H", "radicals_formed": "COC(=O)C1=N[N]C(S)=C1 + [H]", "bond_dissociation_enthalpy_kj_per_mol": 413}

O=Cc1ccc(Br)o1

{"bond": "C-C", "radicals_formed": "[CH]=O + Brc1cc[c]o1", "bond_dissociation_enthalpy_kj_per_mol": 447}
{"bond": "C-Br", "radicals_formed": "O=Cc1cc[c]o1 + [Br]", "bond_dissociation_enthalpy_kj_per_mol": 358}
{"bond": "C-H", "radicals_formed": "O=[C]c1ccc(Br)o1 + [H]", "bond_dissociation_enthalpy_kj_per_mol": 382}
{"bond": "C-H", "radicals_formed": "O=Cc1[c]cc(Br)o1 + [H]", "bond_dissociation_enthalpy_kj_per_mol": 506}
{"bond": "C-H", "radicals_formed": "O=Cc1c[c]c(Br)o1 + [H]", "bond_dissociation_enthalpy_kj_per_mol": 508}

COc1cc(F)n[nH]1

{"bond": "C-O", "radicals_formed": "[CH3] + [O]c1cc(F)n[nH]1", "bond_dissociation_enthalpy_kj_per_mol": 234}
{"bond": "C-O", "radicals_formed": "C[O] + Fc1c[c][nH]n1", "bond_dissociation_enthalpy_kj_per_mol": 452}
{"bond": "C-F", "radicals_formed": "COc1c[c]n[nH]1 + [F]", "bond_dissociation_enthalpy_kj_per_mol": 541}
{"bond": "C-H", "radicals_formed": "[CH2]Oc1cc(F)n[nH]1 + [H]", "bond_dissociation_enthalpy_kj_per_mol": 416}
{"bond": "C-H", "radicals_formed": "COc1[c]c(F)n[nH]1 + [H]", "bond_dissociation_enthalpy_kj_per_mol": 512}
{"bond": "N-H", "radicals_formed": "COC1=CC(F)=N[N]1 + [H]", "bond_dissociation_enthalpy_kj_per_mol": 398}

O=[N+]([O-])C1CCCCC1C(F)(F)F

{"bond": "C-C", "radicals_formed": "O=[N+]([O-])C1[CH]CCCC1 + F[C](F)F", "bond_dissociation_enthalpy_kj_per_mol": 409}
{"bond": "C-F", "radicals_formed": "O=[N+]([O-])C1CCCCC1[C](F)F + [F]", "bond_dissociation_enthalpy_kj_per_mol": 529}
{"bond": "C-H", "radicals_formed": "O=[N+]([O-])[C]1CCCCC1C(F)(F)F + [H]", "bond_dissociation_enthalpy_kj_per_mol": 402}
{"bond": "C-H", "radicals_formed": "O=[N+]([O-])C1[CH]CCCC1C(F)(F)F + [H]", "bond_dissociation_enthalpy_kj_per_mol": 423}
{"bond": "C-H", "radicals_formed": "O=[N+]([O-])C1C[CH]CCC1C(F)(F)F + [H]", "bond_dissociation_enthalpy_kj_per_mol": 417}
{"bond": "C-H", "radicals_formed": "O=[N+]([O-])C1CC[CH]CC1C(F)(F)F + [H]", "bond_dissociation_enthalpy_kj_per_mol": 418}
{"bond": "C-H", "radicals_formed": "O=[N+]([O-])C1CCC[CH]C1C(F)(F)F + [H]", "bond_dissociation_enthalpy_kj_per_mol": 417}
{"bond": "C-H", "radicals_formed": "O=[N+]([O-])C1CCCC[C]1C(F)(F)F + [H]", "bond_dissociation_enthalpy_kj_per_mol": 414}
{"bond": "C-N", "radicals_formed": "O=[N+][O-] + FC(F)(F)C1[CH]CCCC1", "bond_dissociation_enthalpy_kj_per_mol": 252}

CP(C)N1CC1C(=O)O

{"bond": "C-P", "radicals_formed": "[CH3] + C[P]N1CC1C(=O)O", "bond_dissociation_enthalpy_kj_per_mol": 308}
{"bond": "N-P", "radicals_formed": "C[P]C + O=C(O)C1C[N]1", "bond_dissociation_enthalpy_kj_per_mol": 308}
{"bond": "C-C", "radicals_formed": "CP(C)N1[CH]C1 + O=[C]O", "bond_dissociation_enthalpy_kj_per_mol": 407}
{"bond": "C-O", "radicals_formed": "CP(C)N1CC1[C]=O + [OH]", "bond_dissociation_enthalpy_kj_per_mol": 462}
{"bond": "C-H", "radicals_formed": "[CH2]P(C)N1CC1C(=O)O + [H]", "bond_dissociation_enthalpy_kj_per_mol": 415}
{"bond": "C-H", "radicals_formed": "CP(C)N1[CH]C1C(=O)O + [H]", "bond_dissociation_enthalpy_kj_per_mol": 437}
{"bond": "C-H", "radicals_formed": "CP(C)N1C[C]1C(=O)O + [H]", "bond_dissociation_enthalpy_kj_per_mol": 419}

C=CCOC(C=C)COC

{"bond": "C-C", "radicals_formed": "[CH]=C + [CH2]OC(C=C)COC", "bond_dissociation_enthalpy_kj_per_mol": 409}
{"bond": "C-O", "radicals_formed": "[CH2]C=C + C=CC([O])COC", "bond_dissociation_enthalpy_kj_per_mol": 295}
{"bond": "C-O", "radicals_formed": "C=CC[O] + C=C[CH]COC", "bond_dissociation_enthalpy_kj_per_mol": 306}
{"bond": "C-C", "radicals_formed": "C=CCO[CH]COC + [CH]=C", "bond_dissociation_enthalpy_kj_per_mol": 402}
{"bond": "C-C", "radicals_formed": "C=C[CH]OCC=C + [CH2]OC", "bond_dissociation_enthalpy_kj_per_mol": 285}
{"bond": "C-O", "radicals_formed": "[CH2]C(C=C)OCC=C + C[O]", "bond_dissociation_enthalpy_kj_per_mol": 360}
{"bond": "C-O", "radicals_formed": "C=CCOC(C=C)C[O] + [CH3]", "bond_dissociation_enthalpy_kj_per_mol": 349}
{"bond": "C-H", "radicals_formed": "[CH]=CCOC(C=C)COC + [H]", "bond_dissociation_enthalpy_kj_per_mol": 468}
{"bond": "C-H", "radicals_formed": "C=[C]COC(C=C)COC + [H]", "bond_dissociation_enthalpy_kj_per_mol": 453}
{"bond": "C-H", "radicals_formed": "C=C[CH]OC(C=C)COC + [H]", "bond_dissociation_enthalpy_kj_per_mol": 337}
{"bond": "C-H", "radicals_formed": "C=CCO[C](C=C)COC + [H]", "bond_dissociation_enthalpy_kj_per_mol": 352}
{"bond": "C-H", "radicals_formed": "C=[C]C(COC)OCC=C + [H]", "bond_dissociation_enthalpy_kj_per_mol": 458}
{"bond": "C-H", "radicals_formed": "[CH]=CC(COC)OCC=C + [H]", "bond_dissociation_enthalpy_kj_per_mol": 466}
{"bond": "C-H", "radicals_formed": "C=CCOC([CH]OC)C=C + [H]", "bond_dissociation_enthalpy_kj_per_mol": 401}
{"bond": "C-H", "radicals_formed": "[CH2]OCC(C=C)OCC=C + [H]", "bond_dissociation_enthalpy_kj_per_mol": 405}

CN(C)c1cccc(C=CCS(C)(=O)=O)c1

{"bond": "C-N", "radicals_formed": "[CH3] + C[N]c1cccc(C=CCS(C)(=O)=O)c1", "bond_dissociation_enthalpy_kj_per_mol": 296}
{"bond": "C-N", "radicals_formed": "C[N]C + CS(=O)(=O)CC=Cc1c[c]ccc1", "bond_dissociation_enthalpy_kj_per_mol": 398}
{"bond": "C-C", "radicals_formed": "CN(C)c1c[c]ccc1 + [CH]=CCS(C)(=O)=O", "bond_dissociation_enthalpy_kj_per_mol": 492}
{"bond": "C-C", "radicals_formed": "[CH]=Cc1cccc(N(C)C)c1 + [CH2]S(C)(=O)=O", "bond_dissociation_enthalpy_kj_per_mol": 442}
{"bond": "C-S", "radicals_formed": "[CH2]C=Cc1cccc(N(C)C)c1 + C[S](=O)=O", "bond_dissociation_enthalpy_kj_per_mol": 230}
{"bond": "C-S", "radicals_formed": "CN(C)c1cccc(C=CC[S](=O)=O)c1 + [CH3]", "bond_dissociation_enthalpy_kj_per_mol": 302}
{"bond": "C-H", "radicals_formed": "[CH2]N(C)c1cccc(C=CCS(C)(=O)=O)c1 + [H]", "bond_dissociation_enthalpy_kj_per_mol": 379}
{"bond": "C-H", "radicals_formed": "CN(C)c1[c]ccc(C=CCS(C)(=O)=O)c1 + [H]", "bond_dissociation_enthalpy_kj_per_mol": 467}
{"bond": "C-H", "radicals_formed": "CN(C)c1c[c]cc(C=CCS(C)(=O)=O)c1 + [H]", "bond_dissociation_enthalpy_kj_per_mol": 470}
{"bond": "C-H", "radicals_formed": "CN(C)c1cc[c]c(C=CCS(C)(=O)=O)c1 + [H]", "bond_dissociation_enthalpy_kj_per_mol": 477}
{"bond": "C-H", "radicals_formed": "CN(C)c1cccc([C]=CCS(C)(=O)=O)c1 + [H]", "bond_dissociation_enthalpy_kj_per_mol": 440}
{"bond": "C-H", "radicals_formed": "CN(C)c1cccc(C=[C]CS(C)(=O)=O)c1 + [H]", "bond_dissociation_enthalpy_kj_per_mol": 462}
{"bond": "C-H", "radicals_formed": "CN(C)c1cccc(C=C[CH]S(C)(=O)=O)c1 + [H]", "bond_dissociation_enthalpy_kj_per_mol": 347}
{"bond": "C-H", "radicals_formed": "[CH2]S(=O)(=O)CC=Cc1cccc(N(C)C)c1 + [H]", "bond_dissociation_enthalpy_kj_per_mol": 437}
{"bond": "C-H", "radicals_formed": "CN(C)c1[c]c(C=CCS(C)(=O)=O)ccc1 + [H]", "bond_dissociation_enthalpy_kj_per_mol": 465}

CC(C#N)Cc1ccccc1

{"bond": "C-C", "radicals_formed": "[CH3] + N#C[CH]Cc1ccccc1", "bond_dissociation_enthalpy_kj_per_mol": 347}
{"bond": "C-C", "radicals_formed": "C[CH]Cc1ccccc1 + [C]#N", "bond_dissociation_enthalpy_kj_per_mol": 502}
{"bond": "C-C", "radicals_formed": "C[CH]C#N + [CH2]c1ccccc1", "bond_dissociation_enthalpy_kj_per_mol": 291}
{"bond": "C-C", "radicals_formed": "[CH2]C(C)C#N + [c]1ccccc1", "bond_dissociation_enthalpy_kj_per_mol": 437}
{"bond": "C-H", "radicals_formed": "[CH2]C(C#N)Cc1ccccc1 + [H]", "bond_dissociation_enthalpy_kj_per_mol": 431}
{"bond": "C-H", "radicals_formed": "C[C](C#N)Cc1ccccc1 + [H]", "bond_dissociation_enthalpy_kj_per_mol": 377}
{"bond": "C-H", "radicals_formed": "CC(C#N)[CH]c1ccccc1 + [H]", "bond_dissociation_enthalpy_kj_per_mol": 376}
{"bond": "C-H", "radicals_formed": "CC(C#N)Cc1[c]cccc1 + [H]", "bond_dissociation_enthalpy_kj_per_mol": 470}
{"bond": "C-H", "radicals_formed": "CC(C#N)Cc1c[c]ccc1 + [H]", "bond_dissociation_enthalpy_kj_per_mol": 472}
{"bond": "C-H", "radicals_formed": "CC(C#N)Cc1cc[c]cc1 + [H]", "bond_dissociation_enthalpy_kj_per_mol": 473}